Electron affinities of radicals, calculated (gas phase, 298.15 K, ±0.03 eV)

radical,anion,electron affinity (eV)
[CH2]C(=O)OCNS(=O)(=O)c1cccc(C(C)=O)c1,[CH2-]C(=O)OCNS(=O)(=O)c1cccc(C(C)=O)c1,2.683
[CH2]C(=O)c1cccc(S(=O)(=O)NCOC(C)=O)c1,[CH2-]C(=O)c1cccc(S(=O)(=O)NCOC(C)=O)c1,2.768
CC(=O)OC[N]S(=O)(=O)c1cccc(C(C)=O)c1,CC(=O)OC[N-]S(=O)(=O)c1cccc(C(C)=O)c1,3.909